Distorted molecules, calculated positions (Å) and forces (eV/Å, ±0.009). Atoms in the order of the SMILES, hydrogens last

# CS(=O)(=O)CSCC(F)F

Energy above the relaxed shape: 1.433 eV

Positions:
C1 0.289 2.329 0.086
S2 1.324 1.043 0.323
O3 2.530 1.443 1.061
O4 1.452 0.201 -0.849
C5 0.376 0.013 1.579
S6 -1.174 -0.442 1.017
C7 -0.750 -1.868 -0.130
C8 -1.120 -1.503 -1.559
F9 -2.356 -1.301 -1.750
F10 -0.836 -2.473 -2.384
H11 -0.613 2.110 -0.284
H12 0.805 2.991 -0.631
H13 0.162 3.058 0.967
H14 1.152 -0.760 1.828
H15 0.328 0.652 2.416
H16 -1.305 -2.761 0.058
H17 0.385 -2.080 -0.049
H18 -0.512 -0.551 -1.936

Forces:
C1 2.190 5.295 1.147
S2 2.341 -3.667 3.073
O3 -1.538 0.074 -1.388
O4 -0.170 1.150 0.230
C5 3.205 0.263 -1.261
S6 -1.383 -1.871 -0.829
C7 1.653 0.870 -0.134
C8 4.934 3.500 -0.063
F9 -4.620 1.131 0.433
F10 1.390 -2.545 -1.280
H11 -3.282 -1.303 -1.396
H12 -0.136 -0.372 -0.075
H13 0.384 -1.676 -0.804
H14 -0.985 0.298 -0.315
H15 -0.405 0.732 1.055
H16 -0.430 -0.517 0.833
H17 -1.990 0.444 -0.234
H18 -1.156 -1.808 1.007

# C=CCC/C=C\P(C)C

Energy above the relaxed shape: 0.309 eV

Positions:
C1 0.380 1.894 2.195
C2 0.038 0.602 2.271
C3 -1.361 0.067 2.283
C4 -1.585 -0.853 1.081
C5 -1.647 -0.110 -0.229
C6 -0.656 -0.090 -1.159
P7 0.851 -0.993 -1.048
C8 0.904 -1.558 -2.816
C9 2.007 0.456 -1.228
H10 1.414 2.215 2.211
H11 -0.409 2.685 2.165
H12 0.815 -0.104 2.318
H13 -1.535 -0.483 3.172
H14 -2.063 0.925 2.228
H15 -2.591 -1.392 1.188
H16 -0.853 -1.618 1.011
H17 -2.479 0.551 -0.369
H18 -0.874 0.540 -2.053
H19 1.914 -1.963 -3.023
H20 0.193 -2.330 -2.976
H21 0.697 -0.733 -3.532
H22 1.743 1.138 -2.059
H23 3.051 0.050 -1.349
H24 2.016 1.005 -0.284

Forces:
C1 -1.041 0.392 0.139
C2 -0.553 1.304 0.079
C3 0.125 1.103 -1.229
C4 -2.461 -0.179 -0.524
C5 1.500 -0.051 -0.055
C6 -2.356 0.933 0.071
P7 1.102 0.010 -0.771
C8 1.170 0.813 -0.096
C9 0.892 -0.484 0.079
H10 -0.090 -0.030 -0.058
H11 0.813 -0.711 -0.036
H12 0.917 -1.000 0.043
H13 -0.235 -0.472 0.952
H14 0.248 -0.525 0.173
H15 1.218 0.687 0.060
H16 0.795 -0.611 0.152
H17 -0.489 0.139 -0.089
H18 0.432 -0.460 0.573
H19 -0.518 0.192 0.036
H20 -0.652 -0.743 -0.111
H21 0.149 -0.394 0.489
H22 0.150 -0.432 0.381
H23 -0.984 0.445 -0.136
H24 -0.135 0.072 -0.121

# C=C(C)CN(C=O)CCO

Energy above the relaxed shape: 0.430 eV

Positions:
C1 1.525 -2.085 -0.603
C2 1.229 -0.788 -0.686
C3 0.745 -0.128 -1.940
C4 1.388 0.106 0.517
N5 0.156 0.774 0.897
C6 -0.085 2.056 0.802
O7 -1.028 2.716 0.996
C8 -0.963 -0.007 1.402
C9 -1.965 -0.417 0.331
O10 -2.394 0.669 -0.461
H11 1.440 -2.738 -1.461
H12 1.868 -2.523 0.326
H13 1.430 0.667 -2.243
H14 -0.234 0.331 -1.787
H15 0.670 -0.844 -2.755
H16 1.760 -0.474 1.364
H17 2.120 0.887 0.299
H18 0.924 2.615 0.441
H19 -1.464 0.601 2.155
H20 -0.564 -0.900 1.886
H21 -1.521 -1.149 -0.343
H22 -2.810 -0.895 0.836
H23 -2.318 1.477 0.061

Forces:
C1 -0.002 -0.004 -0.010
C2 -0.048 0.029 0.014
C3 0.010 0.029 -0.003
C4 0.067 0.220 -0.057
N5 -1.054 -2.001 0.615
C6 7.092 1.775 -2.328
O7 -4.215 1.511 1.058
C8 -0.034 -0.534 0.063
C9 0.038 -0.037 0.044
O10 0.005 0.042 -0.010
H11 0.008 0.016 0.015
H12 -0.003 -0.009 0.003
H13 -0.018 -0.010 0.015
H14 0.011 -0.001 -0.009
H15 -0.001 -0.015 -0.006
H16 -0.059 0.035 0.004
H17 -0.044 0.031 0.007
H18 -1.584 -1.002 0.574
H19 -0.007 -0.021 0.011
H20 -0.054 -0.023 0.030
H21 -0.001 -0.002 0.000
H22 -0.024 -0.006 -0.003
H23 -0.084 -0.021 -0.024